# Enthalpies of isomers, computed (isolated molecules, 298.15 K)

## C11H9FN6O (±0.8 kcal/mol)

isomer: ΔH relative to the lowest isomer listed (kcal/mol)
CN(C#N)c1nc(O)c(F)n1/C=C/c1cccnn1: 0.0
CN(c1cnon1)c1c(F)c(N)cc2cnncc12: 10.2

## C10H17NO2 (±0.2 kcal/mol)

C=C[C@H](O/C=C/C(N)=O)C(C)(C)C: 0.0
C=C[C@H](O/C=C\C(N)=O)C(C)(C)C: 0.0